# Conformers (calculated, isolated molecules, atoms numbered as in the SMILES, hydrogens last, machine-learned potential, ±0.004 eV)

## BrCOCOCc1ccncc1

{"conformer": "1", "shape": "Br1-C2-O3-C4 -74°; C2-O3-C4-O5 -63°; O3-C4-O5-C6 -67°; C4-O5-C6-C7 -69°; O5-C6-C7-C8 128°", "delta_e_ev": 0.000}
{"conformer": "2", "shape": "Br1-C2-O3-C4 -73°; C2-O3-C4-O5 -64°; O3-C4-O5-C6 -64°; C4-O5-C6-C7 94°; O5-C6-C7-C8 65°", "delta_e_ev": 0.011}
{"conformer": "3", "shape": "Br1-C2-O3-C4 -76°; C2-O3-C4-O5 165°; O3-C4-O5-C6 -72°; C4-O5-C6-C7 -72°; O5-C6-C7-C8 126°", "delta_e_ev": 0.075}
{"conformer": "4", "shape": "Br1-C2-O3-C4 76°; C2-O3-C4-O5 -160°; O3-C4-O5-C6 71°; C4-O5-C6-C7 177°; O5-C6-C7-C8 14°", "delta_e_ev": 0.107}
{"conformer": "5", "shape": "Br1-C2-O3-C4 76°; C2-O3-C4-O5 103°; O3-C4-O5-C6 -80°; C4-O5-C6-C7 87°; O5-C6-C7-C8 -158°", "delta_e_ev": 0.130}

## N[C@H]1C[C@H](C=O)CC[C@@]1(N)CCO

{"conformer": "1", "shape": "H14-N1-C2-C3 173°; C3-C4-C5-O6 -132°; C8-C9-N10-H25 -176°; C8-C9-C11-C12 -52°; C9-C11-C12-O13 -63°; N1 on C2 equatorial; C5 on C4 axial; N10 on C9 equatorial; C11 on C9 axial; hydrogen bond O13-H···N10 1.96 Å", "delta_e_ev": 0.000}
{"conformer": "2", "shape": "H14-N1-C2-C3 -44°; C3-C4-C5-O6 4°; C8-C9-N10-H25 -163°; C8-C9-C11-C12 -54°; C9-C11-C12-O13 83°; N1 on C2 equatorial; C5 on C4 axial; N10 on C9 equatorial; C11 on C9 axial", "delta_e_ev": 0.050}
{"conformer": "3", "shape": "H14-N1-C2-C3 -171°; C3-C4-C5-O6 -133°; C8-C9-N10-H25 -59°; C8-C9-C11-C12 180°; C9-C11-C12-O13 55°; N1 on C2 equatorial; C5 on C4 axial; N10 on C9 equatorial; C11 on C9 axial; hydrogen bond O13-H···N10 1.94 Å", "delta_e_ev": 0.082}
{"conformer": "4", "shape": "H14-N1-C2-C3 161°; C3-C4-C5-O6 -121°; C8-C9-N10-H25 -47°; C8-C9-C11-C12 -176°; C9-C11-C12-O13 -75°; N1 on C2 axial; C5 on C4 equatorial; N10 on C9 axial; C11 on C9 equatorial; hydrogen bond N1-H···O13 2.26 Å", "delta_e_ev": 0.083}
{"conformer": "5", "shape": "H14-N1-C2-C3 -76°; C3-C4-C5-O6 -123°; C8-C9-N10-H25 64°; C8-C9-C11-C12 -179°; C9-C11-C12-O13 -77°; N1 on C2 axial; C5 on C4 equatorial; N10 on C9 axial; C11 on C9 equatorial; hydrogen bond N1-H···O13 2.20 Å", "delta_e_ev": 0.126}

## CC(=O)CC[C@H](O)c1ccccc1

{"conformer": "1", "shape": "C1-C2-C4-C5 -179°; C2-C4-C5-C6 -83°; C4-C5-C6-O7 56°; C5-C6-O7-H22 26°; C5-C6-C8-C9 -73°; hydrogen bond O7-H···O3 1.99 Å", "delta_e_ev": 0.000}
{"conformer": "2", "shape": "C1-C2-C4-C5 171°; C2-C4-C5-C6 -70°; C4-C5-C6-O7 -59°; C5-C6-O7-H22 -177°; C5-C6-C8-C9 -95°", "delta_e_ev": 0.020}
{"conformer": "3", "shape": "C1-C2-C4-C5 -171°; C2-C4-C5-C6 62°; C4-C5-C6-O7 170°; C5-C6-O7-H22 176°; C5-C6-C8-C9 -102°", "delta_e_ev": 0.038}
{"conformer": "4", "shape": "C1-C2-C4-C5 162°; C2-C4-C5-C6 78°; C4-C5-C6-O7 -78°; C5-C6-O7-H22 28°; C5-C6-C8-C9 -79°; hydrogen bond O7-H···O3 1.82 Å", "delta_e_ev": 0.049}
{"conformer": "5", "shape": "C1-C2-C4-C5 -95°; C2-C4-C5-C6 -51°; C4-C5-C6-O7 -48°; C5-C6-O7-H22 77°; C5-C6-C8-C9 -81°; hydrogen bond O7-H···O3 2.09 Å", "delta_e_ev": 0.051}

## O=C=C(COc1ccccc1)[N+](=O)[O-]

{"conformer": "1", "shape": "C2-C3-C4-O5 96°; C3-C4-O5-C6 -70°; C4-O5-C6-C7 -18°; C2-C3-N12-O13 0°", "delta_e_ev": 0.000}
{"conformer": "2", "shape": "C2-C3-C4-O5 91°; C3-C4-O5-C6 177°; C4-O5-C6-C7 0°; C2-C3-N12-O13 -180°", "delta_e_ev": 0.007}
{"conformer": "3", "shape": "C2-C3-C4-O5 0°; C3-C4-O5-C6 180°; C4-O5-C6-C7 -180°; C2-C3-N12-O13 180°", "delta_e_ev": 0.022}
{"conformer": "4", "shape": "C2-C3-C4-O5 -95°; C3-C4-O5-C6 -149°; C4-O5-C6-C7 -123°; C2-C3-N12-O13 -1°", "delta_e_ev": 0.061}

## CC(=O)NC(=O)Nc1cccs1

{"conformer": "1", "shape": "C1-C2-N4-C5 -179°; C2-N4-C5-O6 -180°; N4-C5-N7-C8 -179°; C5-N7-C8-C9 180°; hydrogen bond N7-H···O3 1.85 Å", "delta_e_ev": 0.000}
{"conformer": "2", "shape": "C1-C2-N4-C5 -179°; C2-N4-C5-O6 -180°; N4-C5-N7-C8 -179°; C5-N7-C8-C9 0°; hydrogen bond N7-H···O3 1.83 Å", "delta_e_ev": 0.041}

## COC(=O)CBc1ccncc1

{"conformer": "1", "shape": "C1-O2-C3-O4 -1°; O2-C3-C5-B6 -86°; C3-C5-B6-C7 -177°; C5-B6-C7-C8 -1°", "delta_e_ev": 0.000}
{"conformer": "2", "shape": "C1-O2-C3-O4 1°; O2-C3-C5-B6 -69°; C3-C5-B6-C7 -67°; C5-B6-C7-C8 178°", "delta_e_ev": 0.015}
{"conformer": "3", "shape": "C1-O2-C3-O4 0°; O2-C3-C5-B6 -77°; C3-C5-B6-C7 -67°; C5-B6-C7-C8 -2°", "delta_e_ev": 0.015}
{"conformer": "4", "shape": "C1-O2-C3-O4 1°; O2-C3-C5-B6 -79°; C3-C5-B6-C7 -74°; C5-B6-C7-C8 -177°", "delta_e_ev": 0.016}
{"conformer": "5", "shape": "C1-O2-C3-O4 -1°; O2-C3-C5-B6 -99°; C3-C5-B6-C7 86°; C5-B6-C7-C8 179°", "delta_e_ev": 0.039}